**Enthalpies of isomers of C6H7F3, computed (gas phase, 298.15 K, ±0.8 kJ/mol)**

isomer	relative enthalpy (kJ/mol)
C=CC/C=C\C(F)(F)F	9.7
C=CC/C=C/C(F)(F)F	0.0